**Geometry (calculated, isolated molecules, Å, at the energy minimum)**

CC(C)(C)CC(C)(C)[C@@H]1C[C@@]1(Br)CCOC(F)(F)F, C14H24BrF3O

Rotational constants (GHz): 0.303, 0.253, 0.166

43
CC(C)(C)CC(C)(C)[C@@H]1C[C@@]1(Br)CCOC(F)(F)F
C 2.126 -0.373 0.816
C 1.374 0.230 2.002
C 0.913 -0.900 2.927
C 2.364 1.092 2.794
C 0.214 1.178 1.617
C -0.922 0.821 0.621
C -2.038 1.830 0.909
C -1.478 -0.591 0.809
C -0.364 0.955 -0.796
C -0.524 2.182 -1.664
C -1.075 0.865 -2.118
Br -2.994 0.697 -2.267
C -0.387 0.148 -3.255
C -0.572 -1.350 -3.260
O 0.077 -1.867 -2.080
C -0.069 -3.180 -1.883
F 0.570 -3.505 -0.770
F 0.436 -3.912 -2.884
F -1.348 -3.545 -1.752
H 2.512 0.405 0.155
H 2.979 -0.946 1.183
H 1.505 -1.051 0.231
H 0.350 -0.503 3.774
H 1.783 -1.428 3.322
H 0.290 -1.630 2.417
H 1.878 1.548 3.659
H 2.769 1.892 2.173
H 3.196 0.486 3.155
H -0.269 1.449 2.562
H 0.659 2.106 1.241
H -1.657 2.852 0.897
H -2.440 1.639 1.905
H -2.857 1.756 0.199
H -2.349 -0.734 0.169
H -1.787 -0.748 1.843
H -0.746 -1.352 0.548
H 0.605 0.486 -0.886
H -1.246 2.918 -1.343
H 0.331 2.578 -2.194
H -0.757 0.536 -4.206
H 0.681 0.373 -3.200
H -0.106 -1.793 -4.139
H -1.628 -1.616 -3.232

N#CCCC(=O)/C=C\[SiH3], C6H9NOSi

Rotational constants (GHz): 5.216, 0.506, 0.467

18
N#CCCC(=O)/C=C\[SiH3]
N -2.484 -0.824 4.129
C -1.724 -0.422 3.356
C -0.779 0.065 2.353
C -1.041 -0.576 0.996
C -0.074 -0.085 -0.051
O 0.801 0.720 0.213
C -0.227 -0.621 -1.422
C 0.599 -0.223 -2.402
Si 2.004 1.011 -2.205
H 0.234 -0.151 2.684
H -0.863 1.148 2.282
H -2.057 -0.368 0.654
H -0.962 -1.664 1.055
H -1.023 -1.337 -1.594
H 0.434 -0.652 -3.384
H 1.514 2.345 -1.822
H 3.043 0.517 -1.289
H 2.604 1.119 -3.554

NC(=O)[C@@H](F)NC(=O)c1ccccc1, C9H9FN2O2

Rotational constants (GHz): 1.690, 0.330, 0.298

23
NC(=O)[C@@H](F)NC(=O)c1ccccc1
N -0.403 -4.467 1.170
C -0.125 -3.149 1.205
O 0.129 -2.521 2.215
C -0.104 -2.478 -0.171
F -1.140 -3.028 -0.928
N -0.262 -1.091 -0.010
C 0.304 -0.230 -0.923
O 0.841 -0.638 -1.933
C 0.209 1.221 -0.592
C -0.715 1.729 0.320
C -0.759 3.095 0.579
C 0.121 3.954 -0.069
C 1.040 3.449 -0.985
C 1.080 2.088 -1.251
H -0.499 -4.950 2.044
H -0.793 -4.870 0.339
H 0.812 -2.702 -0.717
H -0.416 -0.781 0.937
H -1.424 1.075 0.809
H -1.482 3.485 1.280
H 0.088 5.015 0.136
H 1.722 4.117 -1.491
H 1.776 1.675 -1.966

CC(=O)O/C=C/c1cccc(B(O)O)c1, C10H11BO4

Rotational constants (GHz): 1.697, 0.202, 0.182

26
CC(=O)O/C=C/c1cccc(B(O)O)c1
C 2.662 -4.633 -1.662
C 2.666 -3.342 -0.906
O 3.559 -2.924 -0.221
O 1.494 -2.678 -1.106
C 1.355 -1.454 -0.486
C 0.194 -0.808 -0.588
C -0.085 0.499 0.012
C 0.925 1.359 0.459
C 0.607 2.579 1.036
C -0.724 2.963 1.170
C -1.757 2.137 0.721
B -3.265 2.533 0.847
O -3.711 3.644 1.506
O -4.197 1.723 0.272
C -1.412 0.912 0.141
H 3.563 -5.188 -1.431
H 2.616 -4.424 -2.729
H 1.779 -5.211 -1.401
H 2.225 -1.117 0.054
H -0.614 -1.287 -1.128
H 1.964 1.082 0.341
H 1.398 3.236 1.370
H -0.940 3.927 1.616
H -3.013 4.156 1.913
H -5.087 2.053 0.414
H -2.203 0.263 -0.213